# Computed geometry and vibrations of C(=C/c1nnn[nH]1)/c1ccccc1, C9H8N4 (gas phase, Å, at the energy minimum)

Vibrational wavenumbers, cm⁻¹: 20, 49, 80, 150, 189, 263, 298, 409, 455, 506, 520, 614, 617, 633, 708, 718, 733, 744, 772, 802, 869, 871, 949, 996, 997, 1012, 1013, 1017, 1049, 1072, 1089, 1098, 1107, 1175, 1179, 1200, 1243, 1263, 1312, 1342, 1355, 1415, 1452, 1478, 1527, 1567, 1622, 1650, 1702, 3162, 3180, 3183, 3193, 3202, 3205, 3212, 3638
Zero-point energy: 101.3 kcal/mol
Entropy at 298.15 K (vibrations below 60 cm^-1 counted as 60): 420.4 J/(mol K)
Rotational constants (GHz): 1.753, 0.523, 0.456

21
C(=C/c1nnn[nH]1)/c1ccccc1 C9H8N4
H -2.6064 0.7731 -0.8457
H -1.3057 1.8629 1.4656
N 2.4119 0.5395 -3.2804
C -0.8992 0.7260 -2.0244
C -1.5493 0.5361 -0.8683
H 0.5325 -2.7190 1.7060
C -0.9518 0.0393 0.3902
N 2.6765 0.2417 -2.0531
C -0.4395 -1.2582 0.4745
H -0.2750 1.0567 3.5585
C 0.1388 -1.7140 1.6549
C -0.9008 0.8612 1.5186
H 0.6586 -1.2319 3.6816
H 1.4488 0.0292 -0.4252
H -1.4408 1.0738 -2.8926
N 1.5022 0.2534 -1.4044
C -0.3190 0.4067 2.6965
N 1.0847 0.7480 -3.4546
H -0.4951 -1.9065 -0.3901
C 0.2057 -0.8798 2.7659
C 0.5231 0.5619 -2.2733